Geometry and vibrations (computed, isolated molecules, Å, at the energy minimum):

CCc1cc(-c2ccccc2)no1, C11H11NO

Harmonic vibrations (cm^-1): 32, 41, 88, 110, 159, 210, 269, 300, 352, 394, 407, 478, 513, 624, 632, 683, 702, 705, 720, 779, 790, 811, 860, 938, 952, 965, 974, 992, 1009, 1018, 1027, 1049, 1077, 1089, 1103, 1108, 1174, 1200, 1202, 1269, 1315, 1336, 1354, 1360, 1418, 1445, 1480, 1488, 1506, 1509, 1518, 1557, 1629, 1653, 1660, 3050, 3054, 3103, 3129, 3138, 3182, 3188, 3198, 3207, 3213, 3276
Zero-point energy: 122.6 kcal/mol
Entropy at 298.15 K (vibrations below 60 cm^-1 counted as 60): 438.5 J/(mol K)
Rotational constants (GHz): 2.821, 0.374, 0.342

24
CCc1cc(-c2ccccc2)no1
C -2.091 1.903 -3.331
H -2.302 2.554 -2.484
C -0.965 0.220 -1.857
C 2.211 -0.018 1.510
C 0.942 -0.478 1.154
C 2.011 -1.098 3.657
C 2.740 -0.327 2.755
H -2.966 0.120 -2.466
H -0.761 -1.626 1.786
H 3.720 0.039 3.026
H -1.150 2.219 -3.775
H 0.180 -2.164 3.999
C 0.372 -0.151 -0.159
H 2.768 0.585 0.808
H -1.855 -0.468 0.010
H 2.424 -1.334 4.627
C 0.216 -1.252 2.059
N 1.147 0.255 -1.138
C -0.992 -0.195 -0.568
H -1.806 -0.195 -3.745
C 0.749 -1.560 3.305
O 0.302 0.493 -2.218
H -2.880 2.033 -4.069
C -2.014 0.444 -2.886

CC(=O)CCC(=O)N(C)C[N+](=O)[O-], C7H12N2O4

Harmonic vibrations (cm^-1): 28, 38, 47, 58, 67, 102, 120, 152, 160, 229, 262, 319, 348, 357, 422, 426, 481, 551, 558, 569, 605, 642, 719, 768, 783, 885, 893, 960, 974, 1004, 1040, 1081, 1088, 1148, 1155, 1198, 1222, 1250, 1268, 1348, 1355, 1370, 1384, 1406, 1410, 1442, 1451, 1456, 1462, 1474, 1481, 1486, 1504, 1534, 1627, 1745, 1777, 3042, 3045, 3047, 3059, 3105, 3114, 3118, 3119, 3121, 3162, 3165, 3195
Zero-point energy: 125.8 kcal/mol
Entropy at 298.15 K (vibrations below 60 cm^-1 counted as 60): 506.4 J/(mol K)
Rotational constants (GHz): 1.700, 0.396, 0.369

25
CC(=O)CCC(=O)N(C)C[N+](=O)[O-]
H -0.555 3.039 0.427
C -1.654 -1.392 -0.288
H -1.592 -1.727 0.746
H -2.694 -1.498 -0.607
H -0.190 -4.321 -1.480
C 2.010 1.636 0.638
H -1.886 0.721 0.121
H -0.040 -3.716 0.189
C -0.661 -3.721 -0.708
H 0.732 3.394 -0.737
H 2.583 0.717 0.661
O 0.780 -0.709 0.656
O 2.881 2.256 2.705
N 0.774 1.452 -0.011
C 0.026 2.636 -0.403
O 0.721 2.078 2.571
O -0.327 -1.892 -2.198
H 2.583 2.450 0.206
C -1.215 0.052 -0.419
N 1.845 2.023 2.108
H -1.628 -4.144 -0.433
C 0.186 0.212 0.128
H -1.224 0.347 -1.468
C -0.821 -2.302 -1.171
H -0.634 2.408 -1.233

F[C@@H]1CCN(Cc2ccccc2)C1, C11H14FN

Harmonic vibrations (cm^-1): 27, 34, 60, 92, 179, 221, 275, 350, 361, 411, 422, 450, 473, 585, 628, 640, 673, 711, 759, 807, 837, 861, 884, 917, 931, 960, 989, 1004, 1007, 1019, 1021, 1024, 1049, 1094, 1101, 1120, 1161, 1173, 1187, 1196, 1220, 1227, 1239, 1272, 1288, 1322, 1331, 1338, 1352, 1362, 1381, 1395, 1421, 1477, 1487, 1498, 1506, 1524, 1533, 1634, 1655, 2931, 2935, 2955, 3049, 3076, 3091, 3109, 3112, 3138, 3172, 3178, 3188, 3196, 3206
Zero-point energy: 145.1 kcal/mol
Entropy at 298.15 K (vibrations below 60 cm^-1 counted as 60): 443.0 J/(mol K)
Rotational constants (GHz): 2.355, 0.359, 0.354

27
F[C@@H]1CCN(Cc2ccccc2)C1
C 0.324 -1.999 -2.670
H -1.344 1.263 1.041
C 0.043 2.834 0.478
C -0.904 -2.653 -2.736
H 0.556 0.977 2.827
H 1.679 -0.880 -1.433
C -0.079 -1.448 -0.351
C -1.305 -2.101 -0.425
H -0.833 1.165 -0.658
C 0.733 -1.401 -1.486
H 0.652 3.075 -0.392
C -0.502 1.421 0.346
H -0.720 3.600 0.599
H -1.224 -3.117 -3.658
H 1.287 -1.263 1.284
C 0.371 -0.787 0.925
F 0.258 3.290 2.821
C 0.929 2.757 1.719
H -0.397 -0.931 1.702
H -2.673 -3.207 -1.655
N 0.658 0.623 0.730
C 1.152 1.260 1.946
H 2.191 0.992 2.130
H -1.943 -2.135 0.448
H 1.851 3.324 1.624
H 0.960 -1.955 -3.543
C -1.717 -2.705 -1.611

CCCC(=O)Cc1ccc([N+](=O)[O-])cc1, C11H13NO3

Harmonic vibrations (cm^-1): 18, 23, 46, 58, 67, 116, 142, 185, 215, 270, 294, 326, 349, 364, 418, 430, 482, 528, 540, 610, 641, 654, 707, 736, 766, 804, 839, 854, 870, 872, 894, 926, 949, 985, 1001, 1036, 1066, 1074, 1104, 1123, 1134, 1145, 1198, 1216, 1231, 1245, 1299, 1302, 1336, 1346, 1377, 1386, 1404, 1419, 1448, 1458, 1481, 1491, 1506, 1514, 1534, 1585, 1648, 1655, 1772, 3020, 3036, 3054, 3062, 3063, 3095, 3115, 3124, 3126, 3186, 3190, 3234, 3235
Zero-point energy: 141.6 kcal/mol
Entropy at 298.15 K (vibrations below 60 cm^-1 counted as 60): 507.0 J/(mol K)
Rotational constants (GHz): 1.158, 0.299, 0.284

28
CCCC(=O)Cc1ccc([N+](=O)[O-])cc1
C 2.427 -1.584 -0.276
O 4.109 -2.620 0.910
H -2.321 -1.002 0.214
C 0.003 1.802 -1.223
C 1.907 0.719 0.043
H 0.378 2.694 -0.721
H -3.339 -1.241 1.629
C -2.513 -0.656 1.229
C 0.653 -0.604 -1.530
O -2.248 1.084 -1.520
C -2.835 0.832 1.244
H 1.257 -2.670 -1.697
C -1.408 1.486 -0.748
C 1.422 -1.715 -1.223
C 0.888 0.623 -0.904
H -1.865 2.738 0.871
H -3.071 1.149 2.261
N 3.242 -2.757 0.060
C -1.675 1.669 0.729
H -1.629 -0.869 1.832
C 2.687 -0.385 0.365
H -0.034 1.977 -2.296
H 2.097 1.665 0.531
H -3.713 1.029 0.631
H -0.756 1.448 1.280
H 3.479 -0.328 1.094
H -0.145 -0.684 -2.256
O 3.003 -3.800 -0.530

COC(=O)CCCCBr, C6H11BrO2

Harmonic vibrations (cm^-1): 27, 36, 74, 105, 152, 172, 216, 238, 259, 345, 390, 534, 581, 594, 659, 772, 826, 882, 911, 1005, 1017, 1055, 1062, 1120, 1156, 1186, 1207, 1219, 1249, 1262, 1292, 1338, 1349, 1409, 1421, 1467, 1480, 1482, 1487, 1497, 1497, 1509, 1793, 3033, 3051, 3053, 3066, 3075, 3094, 3100, 3107, 3148, 3167, 3181
Zero-point energy: 104.9 kcal/mol
Entropy at 298.15 K (vibrations below 60 cm^-1 counted as 60): 439.9 J/(mol K)
Rotational constants (GHz): 4.772, 0.307, 0.298

20
COC(=O)CCCCBr
H 2.986 -1.421 1.848
O -1.712 1.824 -0.758
H 2.584 -2.154 0.282
H -1.247 2.772 -2.547
C -0.758 0.880 -0.799
C -1.404 3.011 -1.498
H 0.622 -0.617 2.054
C -0.051 -1.354 0.142
H 1.465 0.069 0.667
H -2.011 -0.790 -0.584
O 0.282 1.016 -1.393
H -1.585 -0.030 0.927
Br 1.631 -3.459 2.156
H -0.507 3.480 -1.103
H -0.467 -2.281 0.536
H -2.262 3.661 -1.376
C 1.042 -0.853 1.074
H 0.383 -1.580 -0.833
C -1.177 -0.349 -0.034
C 2.186 -1.827 1.239

Cc1nncc2nnccc12, C7H6N4

Harmonic vibrations (cm^-1): 120, 148, 174, 247, 262, 387, 437, 440, 506, 520, 553, 606, 688, 732, 822, 843, 858, 917, 949, 958, 999, 1022, 1061, 1065, 1103, 1153, 1203, 1295, 1311, 1380, 1389, 1422, 1427, 1490, 1494, 1503, 1571, 1626, 1640, 3043, 3107, 3164, 3195, 3202, 3218
Zero-point energy: 79.0 kcal/mol
Entropy at 298.15 K (vibrations below 60 cm^-1 counted as 60): 372.8 J/(mol K)
Rotational constants (GHz): 2.063, 1.147, 0.740

17
Cc1nncc2nnccc12
H -0.798 -1.687 -2.026
H -0.694 -0.051 -2.672
C 2.081 0.308 1.108
N 0.143 0.913 2.376
H -3.003 0.808 1.623
H 2.709 0.594 1.942
N 2.677 -0.143 0.041
N 1.927 -0.523 -1.047
C 0.622 -0.434 -1.027
N -1.152 1.029 2.478
H -2.158 -0.083 -0.557
H 0.608 -1.210 -2.995
C -0.093 0.054 0.115
C -0.110 -0.872 -2.255
C -1.481 0.186 0.240
C -1.948 0.675 1.437
C 0.669 0.436 1.219